Electron affinities of radicals (computed, gas phase, 298.15 K, machine-learned potential, ±0.018 eV):

radical: anion, electron affinity (eV)
[C-]#[N+]CC([O])=O: [C-]#[N+]CC(=O)[O-], 4.157